Computed geometry (isolated molecules, Å, at the energy minimum)

34
C12H18N2O2
H -1.718 2.130 -0.683
H 2.610 -2.099 -1.526
N -2.233 0.706 -2.383
O 0.480 -0.191 2.014
H 0.433 2.239 0.551
H -1.740 -1.099 -3.185
H -2.597 0.107 0.024
H 2.473 0.083 2.464
C -0.433 -0.619 -1.470
C 0.597 -0.561 0.709
C -1.683 0.487 0.477
C -1.533 -0.362 -2.413
H -0.566 2.460 1.990
C 0.684 -1.306 -1.989
N -1.683 1.938 0.309
H 2.044 -0.023 4.925
H 1.801 -1.490 2.928
H 0.010 -2.465 -3.687
H -1.724 0.274 1.543
H 0.606 -0.865 -4.104
C 0.760 -1.713 -3.437
H 2.548 -1.465 0.838
C 1.709 -1.223 0.204
H 0.336 -0.359 4.609
C -0.539 2.602 0.910
H -3.662 1.511 -3.267
C 1.226 0.136 4.224
H -0.603 3.669 0.704
C -0.494 -0.240 -0.120
H 1.026 1.203 4.156
C 1.590 -0.418 2.869
O -3.203 0.678 -3.394
C 1.740 -1.586 -1.138
H 1.737 -2.138 -3.653

Structure: CCOc1ccc(C)c(/C=N/O)c1CNC

34
C12H18N2O2
H -0.559 1.665 -1.989
C -0.928 0.752 -1.521
H -1.301 1.790 0.981
C -2.734 -3.537 -0.658
H -2.988 2.252 0.672
N 1.470 3.340 -0.143
H 4.163 0.399 1.559
C 1.501 2.234 -0.780
H 0.761 -2.717 1.092
O -1.194 -1.755 -0.531
C 0.142 0.164 -0.625
C 3.487 1.050 1.009
N -2.183 1.079 -0.850
H 2.763 -1.452 1.717
C -2.022 2.071 0.204
H -1.462 -3.081 1.025
H -2.559 0.225 -0.461
H -1.154 0.042 -2.315
H -2.958 -4.548 -0.323
C 2.248 0.299 0.611
H -3.544 -2.880 -0.346
C -1.424 -3.077 -0.067
H -1.681 3.007 -0.238
C -0.046 -1.136 -0.127
H -0.603 -3.726 -0.383
C 0.893 -1.716 0.712
H 1.718 2.362 -1.834
O 1.164 3.155 1.212
H 1.150 4.058 1.537
C 2.030 -0.992 1.067
H 3.237 1.903 1.638
C 1.281 0.869 -0.237
H -2.683 -3.533 -1.744
H 4.019 1.432 0.137

Structure: CCOc1ccc(C)c(/C=N\O)c1CNC

25
C10H13NO
O -0.414 2.543 1.479
C -1.005 0.636 0.467
H -1.933 -2.680 0.345
C 1.464 0.904 0.101
C -1.216 -1.875 0.516
C 2.400 0.789 -2.118
H -0.966 0.443 -2.214
N -1.314 1.466 1.394
H 3.259 0.808 -2.773
H 3.556 1.050 -0.328
C 0.023 0.581 -1.799
H -0.133 -2.970 2.041
H 0.986 0.518 -3.711
C -0.617 -2.004 1.909
H -2.741 -0.422 1.027
C 1.125 0.622 -2.645
H -2.368 -0.513 -0.692
C -1.930 -0.538 0.308
H -0.823 3.081 2.161
H -1.386 -1.901 2.675
H 0.130 -1.230 2.088
H -0.433 -1.987 -0.236
C 2.566 0.925 -0.743
H 1.593 1.022 1.167
C 0.180 0.730 -0.420

Structure: CCC/C(=N/O)c1ccccc1

25
C10H13NO
C 0.589 0.811 0.258
H -2.710 2.853 -1.282
O 0.693 2.870 1.093
C 0.996 -0.613 0.246
H -0.212 2.349 -0.954
C 2.154 -1.034 0.912
C 2.519 -2.371 0.911
H -0.024 -3.631 -0.932
H 2.027 -4.357 0.249
C -0.458 1.323 -0.686
H -3.905 1.775 -0.564
H -2.095 0.268 0.241
H -0.677 -1.269 -0.939
C 1.739 -3.315 0.248
H 1.208 3.286 1.787
H -2.937 1.232 -1.933
H -1.837 1.888 0.853
C 0.591 -2.908 -0.417
N 1.154 1.546 1.147
C 0.223 -1.565 -0.420
H -0.446 0.731 -1.601
C -1.854 1.290 -0.058
H 2.757 -0.300 1.425
H 3.418 -2.679 1.427
C -2.914 1.817 -1.012

Structure: CCC/C(=N\O)c1ccccc1

36
C12H22OSi
H -0.912 5.377 -1.663
H 0.996 -0.328 -3.284
H 0.764 0.283 0.486
H 2.656 1.269 -2.573
H -0.730 -0.221 -2.627
C 1.997 1.817 -1.903
H 1.987 2.868 -2.194
C -0.640 4.469 -1.144
H 1.820 -2.894 2.518
C -1.261 -3.807 2.026
H 0.920 -3.530 -0.367
H 0.619 1.321 1.912
H -0.257 4.549 -0.138
C -0.432 1.967 -1.103
O 0.022 2.202 0.218
H -2.126 -4.012 1.393
H 0.844 -1.831 3.533
C 0.613 1.247 -1.931
H -0.636 -4.701 2.036
Si -0.313 -2.325 1.399
H -1.163 3.212 -2.743
H -1.334 1.342 -1.079
H 1.753 -1.167 2.178
H 0.815 -1.812 -0.763
H -2.008 1.175 1.415
C 0.123 1.017 0.988
H -0.580 -2.856 -1.005
C 0.266 -2.656 -0.346
C 0.277 0.176 -2.652
C -1.494 -0.872 1.467
C 1.163 -2.022 2.508
H -1.623 -3.641 3.041
H -2.525 -1.105 1.727
C -1.224 0.430 1.297
C -0.782 3.284 -1.731
H 2.407 1.776 -0.893

Structure: C=C[C@H](OC/C=C\[Si](C)(C)C)C(=C)C

37
C10H17N5O5
O -1.662 -1.792 1.632
N -1.124 -0.218 -1.546
C 3.632 -0.295 1.299
C -0.075 0.698 1.985
O 1.815 3.631 0.996
H -1.478 1.825 -1.629
N -1.791 -3.003 -3.520
H 3.564 0.152 2.293
H -2.875 -0.606 0.437
H 0.087 -1.115 -0.143
O -0.290 3.341 1.415
C -1.293 -1.400 -2.173
C -2.144 -0.514 1.242
H -0.777 1.166 -3.114
C -1.421 -3.498 -2.401
C -1.480 0.975 -2.303
H -2.655 -0.102 2.111
H 4.336 0.286 0.698
C 1.153 1.486 1.586
H -1.492 1.383 0.528
H -0.599 1.210 2.791
O 2.370 -0.371 0.663
C 1.824 0.898 0.341
N -1.703 -1.605 -3.387
H 3.997 -1.312 1.398
H 1.878 1.531 2.397
H 0.276 -0.260 2.372
H 2.619 1.566 0.002
O -1.088 -2.549 -1.470
H -2.469 0.839 -2.731
H -1.521 -2.314 0.839
C -0.267 -0.111 -0.378
H -1.333 -4.529 -2.116
H 1.309 0.451 -1.543
N 0.852 0.778 -0.701
C -1.030 0.438 0.822
N 0.856 2.940 1.305

Structure: CO[C@H]1N[C@H](N(C)c2nnco2)[C@@H](CO)C[C@@H]1[N+](=O)[O-]